Computed interaction energies of Oc1cccs1 and ammonia, N, H···N (gas phase, molecules kept rigid in the shapes that they have in contact, zero with the same shapes far apart, ±0.4 kJ/mol)

| distance (Å) | energy (kJ/mol) |
| --- | --- |
| 1.40 | -18.2 |
| 1.60 | -43.9 |
| 1.80 | -49.4 |
| 2.00 | -46.5 |
| 2.20 | -40.4 |
| 2.50 | -30.7 |
| 2.80 | -22.6 |
| 3.30 | -13.5 |
| 3.80 | -8.2 |
| 4.80 | -3.4 |
| 5.80 | -1.5 |
| 7.80 | -0.5 |